## Conformers, computed (isolated molecules, atoms numbered as in the SMILES, hydrogens last, ±0.004 eV)

### CC(=O)Nc1cnsc1O[C@H]1C[C@@H]2CCO[C@@H]21

conformer: shape | relative energy (eV)
1: C1-C2-N4-C5 178°; C2-N4-C5-C6 3°; S8-C9-O10-C11 3°; C9-O10-C11-C12 -177° | 0.000
2: C1-C2-N4-C5 178°; C2-N4-C5-C6 3°; S8-C9-O10-C11 3°; C9-O10-C11-C12 -177° | 0.001
3: C1-C2-N4-C5 180°; C2-N4-C5-C6 2°; S8-C9-O10-C11 5°; C9-O10-C11-C12 -176° | 0.055
4: C1-C2-N4-C5 178°; C2-N4-C5-C6 3°; S8-C9-O10-C11 4°; C9-O10-C11-C12 -178° | 0.056
5: C1-C2-N4-C5 179°; C2-N4-C5-C6 0°; S8-C9-O10-C11 -6°; C9-O10-C11-C12 74° | 0.060

### CC(=O)Nc1coc(NS(=O)(=O)c2cnncn2)c1

1: C1-C2-N4-C5 177°; C2-N4-C5-C6 1°; O7-C8-N9-S10 -97°; C8-N9-S10-O11 -50°; N9-S10-C13-C14 -125° | 0.000
2: C1-C2-N4-C5 179°; C2-N4-C5-C6 0°; O7-C8-N9-S10 -93°; C8-N9-S10-O11 178°; N9-S10-C13-C14 -124° | 0.000
3: C1-C2-N4-C5 177°; C2-N4-C5-C6 2°; O7-C8-N9-S10 -103°; C8-N9-S10-O11 -51°; N9-S10-C13-C14 -124° | 0.001
4: C1-C2-N4-C5 -178°; C2-N4-C5-C6 -1°; O7-C8-N9-S10 -108°; C8-N9-S10-O11 -50°; N9-S10-C13-C14 114° | 0.041